## Enthalpies of homolysis of O=C(C=Cc1ccc(F)cc1)OCC(F)F (computed, gas phase, 298.15 K, from a machine-learned potential, ±0.6 kcal/mol)

bond: radicals formed; enthalpy of homolysis (kcal/mol)
C-C: O=[C]OCC(F)F + [CH]=Cc1ccc(F)cc1; 108.4
C-C: [CH]=CC(=O)OCC(F)F + Fc1cc[c]cc1; 120.0
C-F: O=C(C=Cc1cc[c]cc1)OCC(F)F + fluorine atom, [F]; 126.6
C-O: O=[C]C=Cc1ccc(F)cc1 + [O]CC(F)F; 99.9
C-O: [O]C(=O)C=Cc1ccc(F)cc1 + [CH2]C(F)F; 89.2
C-C: [CH2]OC(=O)C=Cc1ccc(F)cc1 + F[CH]F; 92.3
C-F: O=C(C=Cc1ccc(F)cc1)OC[CH]F + fluorine atom, [F]; 119.5
C-H: O=C([C]=Cc1ccc(F)cc1)OCC(F)F + hydrogen atom, [H]; 112.9
C-H: O=C(C=[C]c1ccc(F)cc1)OCC(F)F + hydrogen atom, [H]; 106.1
C-H: O=C(C=Cc1[c]cc(F)cc1)OCC(F)F + hydrogen atom, [H]; 112.7
C-H: O=C(C=Cc1c[c]c(F)cc1)OCC(F)F + hydrogen atom, [H]; 115.4
C-H: O=C(C=Cc1ccc(F)cc1)O[CH]C(F)F + hydrogen atom, [H]; 99.3
C-H: O=C(C=Cc1ccc(F)cc1)OC[C](F)F + hydrogen atom, [H]; 102.8